## Bond dissociation enthalpy by substituent, computed (isolated molecules, 298.15 K, from a machine-learned potential, ±1.7 kJ/mol)

substituent: molecule; product; bond dissociation enthalpy (kJ/mol)
methylthio: C#CCPCSC; C#CC[PH] + [CH2]SC; 279
hydroxymethyl: C#CCPCCO; C#CC[PH] + [CH2]CO; 312
H: C#CCPC; C#CC[PH] + [CH3]; 312
difluoromethyl: C#CCPCC(F)F; C#CC[PH] + [CH2]C(F)F; 313
benzyl: C#CCPCCc1ccccc1; C#CC[PH] + [CH2]Cc1ccccc1; 314